Computed geometry (isolated molecules, Å, at the energy minimum)

CCO[C@@H]1C[C@](CSC2CC2)(C(F)F)[C@H]1Sc1nnon1, C12H17F2N3O2S2

Rotational constants (GHz): 0.351, 0.228, 0.174

38
C12H17F2N3O2S2
N -1.576 0.400 -1.816
H 1.748 0.087 2.725
H 0.789 1.891 -2.981
H 3.534 1.211 -1.701
C 1.859 2.026 -2.910
C -0.636 -0.403 0.823
H 1.916 -1.365 0.504
H -3.225 -1.444 1.523
C 2.706 1.114 -3.749
H 0.327 1.165 2.765
H -4.081 -2.429 2.706
C 0.705 0.389 0.743
S 1.882 -0.575 -1.698
N -2.133 -0.661 -3.703
H -2.286 -2.088 4.366
H 2.190 0.384 -4.356
C -0.240 -0.852 2.255
S -0.993 -1.769 -0.290
H -3.849 -0.702 3.005
H 2.802 0.145 0.383
H -1.485 0.277 0.864
C -2.092 -1.899 3.311
N -1.845 -1.545 -2.862
O -1.984 0.580 -3.109
F -0.422 2.457 0.851
H 0.390 1.848 -0.855
C -3.388 -1.596 2.588
O -1.183 -0.802 3.273
H 0.250 -1.833 2.229
H 3.624 1.493 -4.170
C 0.579 1.795 0.212
H -1.610 -2.789 2.894
C 2.653 0.925 -2.260
C -1.497 -0.892 -1.690
C 0.773 0.294 2.292
C 1.873 -0.352 0.103
H 2.192 3.040 -2.750
F 1.731 2.475 0.484

CC(=O)C/C=C(/C)F, C6H9FO

Rotational constants (GHz): 4.704, 0.949, 0.827

17
C6H9FO
C 3.072 0.775 -0.460
H 3.597 0.649 -1.406
H -3.238 0.588 0.592
F 1.113 1.518 -1.538
H 1.216 -0.961 0.615
C -1.494 -0.597 0.891
H -3.327 -0.998 -0.155
C 1.611 0.614 -0.656
H -3.489 -0.842 1.616
H -1.035 0.570 -0.843
C 0.793 -0.266 -0.094
O -0.986 -0.903 1.946
C -2.986 -0.464 0.732
C -0.673 -0.337 -0.358
H -0.907 -1.155 -1.049
H 3.296 1.772 -0.083
H 3.437 0.037 0.249

C#CC/C(O)=C\C(=O)Cc1ccc(N)cc1, C13H13NO2

Rotational constants (GHz): 1.032, 0.231, 0.216

29
C13H13NO2
H 3.706 -0.323 1.509
C -0.590 -1.201 -1.142
C 3.134 0.178 0.738
C 1.554 0.064 -1.096
H -3.168 -2.375 -0.355
H 1.100 -1.640 -2.338
C 2.518 2.185 -0.425
H 2.606 3.254 -0.568
C 1.681 1.442 -1.248
H -2.257 -2.176 1.101
C 3.254 1.561 0.581
O -0.752 -2.386 -0.882
C -4.291 -1.657 1.276
N 4.143 2.292 1.374
H -6.218 -1.460 2.454
H 4.333 1.872 2.269
C -2.595 -0.356 0.038
H -1.250 0.881 -0.962
H 0.271 -0.141 -2.794
C -3.050 -1.721 0.508
H -4.103 0.392 0.906
C -5.316 -1.529 1.899
H 2.208 -1.624 0.054
C -1.487 -0.140 -0.697
C 2.294 -0.554 -0.088
H 3.894 3.262 1.479
H 1.119 1.947 -2.024
C 0.614 -0.746 -1.952
O -3.349 0.702 0.385